Calculated positions (Å) and forces (kcal/mol/Å, ±0.2), one bond to hydrogen stretched or pressed. Atoms in the order of the SMILES, hydrogens last

molecule	bond	relaxed length (Å)	length (Å)	force on H, away from its neighbour (kcal/mol/Å)	energy above the relaxed shape (kcal/mol)
C#CC/C(O)=C/OC(F)(F)F	C3–H14	1.092	1.202	-60.0	3.7
COC(=O)/C=C\C=C/O	C5–H13	1.080	0.995	89.1	3.5

C#CC/C(O)=C/OC(F)(F)F

atom x y z Fx Fy Fz
C1 2.138 -2.327 -0.385 -0.6 0.5 -0.5
C2 1.286 -1.757 -1.017 -1.1 -1.3 -0.3
C3 0.251 -1.062 -1.775 -36.3 -35.1 -16.0
C4 -0.456 0.002 -0.998 -0.6 -2.7 -1.1
O5 -1.404 0.628 -1.742 -0.6 0.7 -0.1
C6 -0.201 0.312 0.270 -0.4 0.1 -0.7
O7 -0.969 1.338 0.829 0.1 0.3 0.1
C8 -0.683 1.650 2.105 0.2 0.3 -0.1
F9 -1.484 2.631 2.473 0.2 -0.1 -0.1
F10 0.580 2.050 2.255 -0.5 -0.1 -0.1
F11 -0.865 0.619 2.929 0.0 -0.3 0.2
H12 2.893 -2.834 0.164 -0.2 0.1 -0.2
H13 0.689 -0.603 -2.663 -1.8 -1.7 -0.8
H14 -0.566 -1.852 -2.165 40.7 39.7 19.3
H15 -1.827 1.301 -1.198 0.2 -0.1 -0.1
H16 0.542 -0.167 0.880 0.5 -0.3 0.5

COC(=O)/C=C\C=C/O

atom x y z Fx Fy Fz
C1 -1.053 -0.300 -2.986 -0.1 -0.3 -0.5
O2 -1.514 -0.297 -1.630 -0.4 0.1 0.4
C3 -0.560 -0.131 -0.710 2.3 0.3 1.2
O4 0.612 -0.005 -1.026 0.4 0.1 -0.7
C5 -1.125 -0.163 0.633 85.3 7.1 -1.8
C6 -0.487 -0.198 1.827 1.1 0.3 -0.6
C7 0.874 -0.090 2.299 0.1 -0.1 0.5
C8 1.970 0.546 1.818 -0.4 -0.1 -0.3
O9 2.144 1.186 0.673 0.0 0.0 -0.2
H10 -1.941 -0.436 -3.591 0.1 0.0 0.1
H11 -0.567 0.643 -3.220 0.0 0.0 0.1
H12 -0.350 -1.114 -3.143 -0.1 0.2 0.1
H13 -2.116 -0.250 0.644 -88.8 -7.7 1.6
H14 -1.174 -0.354 2.653 0.0 0.1 -0.2
H15 1.014 -0.468 3.302 0.2 0.0 0.1
H16 2.842 0.603 2.457 0.1 -0.1 0.2
H17 1.514 0.834 0.001 0.2 0.0 0.1